# Conformers, calculated (isolated molecules, atoms numbered as in the SMILES, hydrogens last, ±0.4 kJ/mol)

## CN(/C=N/O)[C@@H]1CCN[C@@H](OC(F)F)N1

conformer,shape,ΔE (kJ/mol)
1,C1-N2-C3-N4 6°; C3-N4-O5-H20 179°; C1-N2-C6-C7 55°; N9-C10-O11-C12 -94°; C10-O11-C12-F13 55°; N2 on C6 equatorial; O11 on C10 axial,0.00
2,C1-N2-C3-N4 6°; C3-N4-O5-H20 179°; C1-N2-C6-C7 55°; N9-C10-O11-C12 -139°; C10-O11-C12-F13 63°; N2 on C6 equatorial; O11 on C10 axial,0.37
3,C1-N2-C3-N4 6°; C3-N4-O5-H20 180°; C1-N2-C6-C7 54°; N9-C10-O11-C12 -65°; C10-O11-C12-F13 170°; N2 on C6 equatorial; O11 on C10 axial,3.64
4,C1-N2-C3-N4 6°; C3-N4-O5-H20 179°; C1-N2-C6-C7 54°; N9-C10-O11-C12 -158°; C10-O11-C12-F13 -77°; N2 on C6 equatorial; O11 on C10 axial,7.57
5,C1-N2-C3-N4 -8°; C3-N4-O5-H20 179°; C1-N2-C6-C7 -79°; N9-C10-O11-C12 -140°; C10-O11-C12-F13 -56°; N2 on C6 equatorial; O11 on C10 axial,10.98

## CN(/C=N/O)[C@@H]1CCN[C@H](OC(F)F)N1

conformer,shape,ΔE (kJ/mol)
1,C1-N2-C3-N4 -145°; C3-N4-O5-H20 -178°; C1-N2-C6-C7 -151°; N9-C10-O11-C12 171°; C10-O11-C12-F13 171°; N2 on C6 equatorial; O11 on C10 equatorial,0.00
2,C1-N2-C3-N4 6°; C3-N4-O5-H20 177°; C1-N2-C6-C7 -165°; N9-C10-O11-C12 169°; C10-O11-C12-F13 -73°; N2 on C6 equatorial; O11 on C10 equatorial,0.64
3,C1-N2-C3-N4 10°; C3-N4-O5-H20 178°; C1-N2-C6-C7 -156°; N9-C10-O11-C12 -55°; C10-O11-C12-F13 -137°; N2 on C6 equatorial; O11 on C10 equatorial,0.77
4,C1-N2-C3-N4 -5°; C3-N4-O5-H20 -179°; C1-N2-C6-C7 -169°; N9-C10-O11-C12 167°; C10-O11-C12-F13 169°; N2 on C6 equatorial; O11 on C10 equatorial,2.15
5,C1-N2-C3-N4 -8°; C3-N4-O5-H20 -177°; C1-N2-C6-C7 59°; N9-C10-O11-C12 92°; C10-O11-C12-F13 63°,7.37

## CN(/C=N\O)[C@@H]1CCN[C@@H](OC(F)F)N1

conformer,shape,ΔE (kJ/mol)
1,C1-N2-C3-N4 152°; C3-N4-O5-H20 -176°; C1-N2-C6-C7 47°; N9-C10-O11-C12 -93°; C10-O11-C12-F13 55°; N2 on C6 equatorial; O11 on C10 axial; hydrogen bond N15-H···O5 2.30 Å,0.00
2,C1-N2-C3-N4 -155°; C3-N4-O5-H20 178°; C1-N2-C6-C7 62°; N9-C10-O11-C12 -94°; C10-O11-C12-F13 55°; N2 on C6 equatorial; O11 on C10 axial,3.26
3,C1-N2-C3-N4 156°; C3-N4-O5-H20 176°; C1-N2-C6-C7 45°; N9-C10-O11-C12 -163°; C10-O11-C12-F13 -165°; N2 on C6 equatorial; O11 on C10 axial,5.44
4,C1-N2-C3-N4 -33°; C3-N4-O5-H20 -179°; C1-N2-C6-C7 -78°; N9-C10-O11-C12 -65°; C10-O11-C12-F13 170°; N2 on C6 equatorial; O11 on C10 axial,5.55

## Brc1ccc(C2CC2)nn1

conformer,shape,ΔE (kJ/mol)
1,C4-C5-C6-C7 143°,0.00
2,C4-C5-C6-C7 -35°,5.10